## Tautomers (computed, gas phase, 298.15 K, ±0.4 to 0.9 kcal/mol)

tautomer A: tautomer B | ΔH (A to B) (kcal/mol) | ΔG (A to B) (kcal/mol)
CS(=O)(=O)c1ncc(Cc2ccccc2)[nH]1: CS(=O)(=O)c1nc(Cc2ccccc2)c[nH]1 | -0.5 | -0.6
N=C(O)c1cccnn1: NC(=O)c1cccnn1 | -11.8 | -12.3
N#CCN=C(O)CF: N#CCNC(=O)CF | -13.9 | -13.9
N#CCNC(O)=CF: N#CCNC(=O)CF | -26.7 | -26.9
COC(O)=CNS(=O)(=O)CC(F)(F)F: COC(=O)CNS(=O)(=O)CC(F)(F)F | -21.8 | -22.0
C=C(O)Nc1cccc(C(N)=O)c1: CC(=O)Nc1cccc(C(N)=O)c1 | -24.6 | -25.3
CC(O)=Nc1cccc(C(=N)O)c1: CC(=O)Nc1cccc(C(N)=O)c1 | -21.8 | -22.8
CC(=O)Nc1cccc(C(=N)O)c1: CC(=O)Nc1cccc(C(N)=O)c1 | -11.8 | -12.2
CC(O)=Nc1cccc(C(N)=O)c1: CC(=O)Nc1cccc(C(N)=O)c1 | -10.2 | -10.8
CN(C)C1CCC(O)=C(N)C1: CN(C)C1CCC(=O)C(N)C1 | -6.5 | -6.5
CN(C)C1CCC(O)C(=N)C1: CN(C)C1CCC(=O)C(N)C1 | -4.4 | -4.9
CN(C)C1C=C(N)C(O)CC1: CN(C)C1CCC(=O)C(N)C1 | -9.0 | -9.3
CN(C)C1CC=C(O)C(N)C1: CN(C)C1CCC(=O)C(N)C1 | -9.2 | -9.5
CC(O)=NC1CN([N+](=O)[O-])CCO1: CC(=O)NC1CN([N+](=O)[O-])CCO1 | -9.5 | -10.7
C=C(O)NC1CN([N+](=O)[O-])CCO1: CC(=O)NC1CN([N+](=O)[O-])CCO1 | -22.5 | -23.7
O=S(=O)(c1ccnnc1)C1CCC(=C(O)O)N1: O=C(O)C1CCC(S(=O)(=O)c2ccnnc2)N1 | -23.3 | -23.3
CC(C)(C)C1(CCC=C2C=NC=CN2)CCCNCC1: CC(C)(C)C1(CCCc2cnccn2)CCCNCC1 | -21.9 | -21.7
COc1cccc(C(=O)NC=C(N)O)c1: COc1cccc(C(=O)NCC(N)=O)c1 | -25.3 | -24.2
COc1cccc(C(O)=NCC(N)=O)c1: COc1cccc(C(=O)NCC(N)=O)c1 | -11.8 | -12.1
COc1cccc(C(=O)NCC(=N)O)c1: COc1cccc(C(=O)NCC(N)=O)c1 | -13.4 | -13.1
COc1cccc(C(O)=NC=C(N)O)c1: COc1cccc(C(=O)NCC(N)=O)c1 | -30.5 | -30.2
COC(O)=COC(=O)O: COC(=O)COC(=O)O | -26.7 | -26.7